Calculated electron affinities of radicals (isolated molecules, 298.15 K, machine-learned potential, ±2 kJ/mol)

radical: anion; electron affinity (kJ/mol)
[O]CC=CC(=O)Cl: O=C(Cl)C=CC[O-]; 264
CC(C)(C)CCCC[CH]C=O: CC(C)(C)CCCC[CH-]C=O; 180